Bonds broken and formed (calculated, isolated molecules, 298.15 K, bond dissociation enthalpies in kcal/mol, ±0.5 kcal/mol):

N#Cc1ccc(O)s1 + chloromethane (CCl) -> acetonitrile (CC#N) + Oc1ccc(Cl)s1: ΔH 1.6 kcal/mol
  broken: C-C in N#Cc1ccc(O)s1 138.2, C-Cl in chloromethane (CCl) 83.6
  formed: C-C in acetonitrile (CC#N) 122.3, C-Cl in Oc1ccc(Cl)s1 97.9

NC(=O)c1ccc(Cc2ccccc2)s1 + methane (C) -> CC(=O)c1ccc(Cc2ccccc2)s1 + ammonia (N): ΔH 9.3 kcal/mol
  broken: C-N in NC(=O)c1ccc(Cc2ccccc2)s1 96.6, C-H in methane (C) 104.7
  formed: C-C in CC(=O)c1ccc(Cc2ccccc2)s1 84.8, N-H in ammonia (N) 107.2

NC(=O)c1ccc(F)s1 + methane (C) -> Cc1ccc(C(N)=O)s1 + hydrogen fluoride (F): ΔH -15.8 kcal/mol
  broken: C-F in NC(=O)c1ccc(F)s1 124.2, C-H in methane (C) 104.7
  formed: C-C in Cc1ccc(C(N)=O)s1 108.4, F-H in hydrogen fluoride (F) 136.3